## Effects of one substituent (calculated, gas phase, 298.15 K, ±2 kJ/mol)

### Bond dissociation enthalpy

substituent: molecule | product | bond dissociation enthalpy (kJ/mol)
trifluoromethoxy: N#CCC(=O)CCC(=O)OC(F)(F)F | N#CC[C]=O + [CH2]CC(=O)OC(F)(F)F | 367
methylsulfonyl: CS(=O)(=O)C(=O)CCC(=O)CC#N | [CH2]CC(=O)S(C)(=O)=O + N#CC[C]=O | 368
H: N#CCC(=O)CCC=O | N#CC[C]=O + [CH2]CC=O | 370
chloromethyl: N#CCC(=O)CCC(=O)CCl | N#CC[C]=O + [CH2]CC(=O)CCl | 372
4-chlorophenyl: N#CCC(=O)CCC(=O)c1ccc(Cl)cc1 | N#CC[C]=O + [CH2]CC(=O)c1ccc(Cl)cc1 | 373
dimethylamino: CN(C)C(=O)CCC(=O)CC#N | [CH2]CC(=O)N(C)C + N#CC[C]=O | 380

### Oxidation of the sulfur atom with hydrogen peroxide with OO

substituent: molecule | product | reaction enthalpy (kJ/mol)
methyl: CCSCCO | CCS(=O)CCO + O | -225
ethyl: CCCSCCO | CCCS(=O)CCO + O | -224
isopropyl: CC(C)CSCCO | CC(C)CS(=O)CCO + O | -223
mercapto: OCCSCS | O=S(CS)CCO + O | -223
H: CSCCO | CS(=O)CCO + O | -223
4-methoxyphenyl: COc1ccc(CSCCO)cc1 | COc1ccc(CS(=O)CCO)cc1 + O | -222
cyclopropyl: OCCSCC1CC1 | O=S(CCO)CC1CC1 + O | -222
ethynyl: C#CCSCCO | C#CCS(=O)CCO + O | -221
aminomethyl: NCCSCCO | NCCS(=O)CCO + O | -221
tert-butyl: CC(C)(C)CSCCO | CC(C)(C)CS(=O)CCO + O | -221
chloromethyl: OCCSCCCl | O=S(CCO)CCCl + O | -218
hydroxy: OCCSCO | O=S(CO)CCO + O | -217
dimethylamino: CN(C)CSCCO | CN(C)CS(=O)CCO + O | -215
acetyl: CC(=O)CSCCO | CC(=O)CS(=O)CCO + O | -215
bromo: OCCSCBr | O=S(CBr)CCO + O | -214
carboxy: O=C(O)CSCCO | O=C(O)CS(=O)CCO + O | -212
formyl: O=CCSCCO | O=CCS(=O)CCO + O | -208
amino: NCSCCO | NCS(=O)CCO + O | -207
acetoxy: CC(=O)OCSCCO | CC(=O)OCS(=O)CCO + O | -206
fluoro: OCCSCF | O=S(CF)CCO + O | -198

### Proton affinity

substituent: molecule | product | proton affinity (kJ/mol)
nitro: O=[N+]([O-])c1ccnc(Cc2ccccc2)n1 | O=[N+]([O-])c1ccnc(Cc2ccccc2)[nH+]1 | 884
cyano: N#Cc1ccnc(Cc2ccccc2)n1 | N#Cc1ccnc(Cc2ccccc2)[nH+]1 | 887
fluoro: Fc1ccnc(Cc2ccccc2)n1 | Fc1ccnc(Cc2ccccc2)[nH+]1 | 894
trifluoromethyl: FC(F)(F)c1ccnc(Cc2ccccc2)n1 | FC(F)(F)c1ccnc(Cc2ccccc2)[nH+]1 | 898
methylsulfonyl: CS(=O)(=O)c1ccnc(Cc2ccccc2)n1 | CS(=O)(=O)c1ccnc(Cc2ccccc2)[nH+]1 | 907
hydroxy: Oc1ccnc(Cc2ccccc2)n1 | Oc1ccnc(Cc2ccccc2)[nH+]1 | 919
carboxy: O=C(O)c1ccnc(Cc2ccccc2)n1 | O=C(O)c1ccnc(Cc2ccccc2)[nH+]1 | 922
carbamoyl: NC(=O)c1ccnc(Cc2ccccc2)n1 | NC(=O)c1ccnc(Cc2ccccc2)[nH+]1 | 925
mercapto: Sc1ccnc(Cc2ccccc2)n1 | Sc1ccnc(Cc2ccccc2)[nH+]1 | 929
methylthio: CSc1ccnc(Cc2ccccc2)n1 | CSc1ccnc(Cc2ccccc2)[nH+]1 | 945
methoxycarbonyl: COC(=O)c1ccnc(Cc2ccccc2)n1 | COC(=O)c1ccnc(Cc2ccccc2)[nH+]1 | 948
amino: Nc1ccnc(Cc2ccccc2)n1 | Nc1ccnc(Cc2ccccc2)[nH+]1 | 954
hydroxymethyl: OCc1ccnc(Cc2ccccc2)n1 | OCc1ccnc(Cc2ccccc2)[nH+]1 | 954
ethyl: CCc1ccnc(Cc2ccccc2)n1 | CCc1ccnc(Cc2ccccc2)[nH+]1 | 957
cyclopropyl: c1ccc(Cc2nccc(C3CC3)n2)cc1 | c1ccc(Cc2nccc(C3CC3)[nH+]2)cc1 | 957
acetamido: CC(=O)Nc1ccnc(Cc2ccccc2)n1 | CC(=O)Nc1ccnc(Cc2ccccc2)[nH+]1 | 960
isopropyl: CC(C)c1ccnc(Cc2ccccc2)n1 | CC(C)c1ccnc(Cc2ccccc2)[nH+]1 | 961
tert-butyl: CC(C)(C)c1ccnc(Cc2ccccc2)n1 | CC(C)(C)c1ccnc(Cc2ccccc2)[nH+]1 | 966
aminomethyl: NCc1ccnc(Cc2ccccc2)n1 | NCc1ccnc(Cc2ccccc2)[nH+]1 | 977
dimethylamino: CN(C)c1ccnc(Cc2ccccc2)n1 | CN(C)c1ccnc(Cc2ccccc2)[nH+]1 | 980